Torsional profiles, calculated (gas phase, the rest relaxed at each angle, atoms numbered as in the SMILES, hydrogens last, from a machine-learned potential, ±0.1 kcal/mol):

Fc1ccc([C@@H]2CC=CCC2)cc1

C4-C5-C6-C7 angle (degrees): torsional energy (kcal/mol)
0: 1.2
30: 0.8
60: 0.0
90: 0.3
120: 0.9
150: 2.4
180: 1.2
210: 0.7
240: 0.0
270: 0.2
300: 0.9
330: 2.4

CS(=O)(=O)C1CCCCC1

C1-S2-C5-C6 angle (degrees): torsional energy (kcal/mol)
0: 4.2
30: 1.8
60: 0.0
90: 1.4
120: 3.2
150: 1.0
180: 0.0
210: 1.0
240: 3.2
270: 1.4
300: 0.0
330: 1.8

O=C1CCC[C@@H]1c1ccc([N+](=O)[O-])cc1

C9-C10-N11-O12 angle (degrees): torsional energy (kcal/mol)
0: 0.0
30: 0.9
60: 3.8
90: 5.7
120: 3.8
150: 1.0
180: 0.0
210: 1.0
240: 3.8
270: 5.7
300: 3.8
330: 0.9

CO[SiH2]c1ccc(Cl)cc1

C1-O2-Si3-C4 angle (degrees): torsional energy (kcal/mol)
0: 1.8
30: 0.8
60: 0.0
90: 0.9
120: 1.8
150: 0.9
180: 0.7
210: 0.9
240: 1.8
270: 0.9
300: 0.0
330: 0.8